Calculated reaction enthalpies from bond strengths (gas phase, 298.15 K, bond dissociation enthalpies in kJ/mol, ±2 kJ/mol):

CC(=O)NC1CSCS1 + OO → OC1CSCS1 + CC(=O)NO
Broken: C-N in CC(=O)NC1CSCS1 374.1, O-O in OO 209.5
Formed: C-O in OC1CSCS1 377.7, N-O in CC(=O)NO 294.1
ΔH = 583.6 - 671.8 = -88.2 kJ/mol

C=CC(=N)CC(C)=O + BrBr → C=CBr + CC(=O)CC(=N)Br
Broken: C-C in C=CC(=N)CC(C)=O 425.4, Br-Br in BrBr 192.5
Formed: C-Br in C=CBr 333.9, C-Br in CC(=O)CC(=N)Br 296.9
ΔH = 617.9 - 630.8 = -12.9 kJ/mol

CSc1ccc2cccc(Br)c2c1 + CCl → CSC + Clc1ccc2cccc(Br)c2c1
Broken: S-C in CSc1ccc2cccc(Br)c2c1 367.3, C-Cl in CCl 349.7
Formed: S-C in CSC 304.5, C-Cl in Clc1ccc2cccc(Br)c2c1 405.5
ΔH = 717.0 - 710.0 = 7.0 kJ/mol